Calculated isomers (gas phase, 298.15 K, machine-learned potential, ±2 kJ/mol)

**C3H3FN2O2**

isomer: enthalpy above the lowest of these (kJ/mol)
O=[N+]([O-])/C=C/C=N/F: 625
OCc1noc(F)n1: 253
N#CN(CF)C(=O)O: 110
O=C1NC(=O)[C@@H](F)N1: 0

**C7H7N3O2**

O=[N+]([O-])c1ccc(C2CC2)nn1: 425
CC(=O)Nc1ccc(C=O)nn1: 32
CC(=O)c1ccc(C(N)=O)nn1: 0

**C11H11NO3**

N#CCCC(=O)[C@@H](O)Oc1ccccc1: 19
COCOC(=O)Cc1ccc(C#N)cc1: 0